**Geometry, computed (gas phase, Å, at the energy minimum)**

**COc1ccc(S/C=N\[C@H]2CCO[C@@H]3CCCS[C@H]3C2)s1, C15H21NO2S3**

Rotational constants (GHz): 0.506, 0.096, 0.086

42
COc1ccc(S/C=N\[C@H]2CCO[C@@H]3CCCS[C@H]3C2)s1
C 1.717 0.451 0.579
H -1.186 -7.427 -3.096
C -0.777 -3.146 -0.855
H 0.694 1.023 -1.215
C 1.153 1.525 -0.362
C -0.850 -4.377 -0.269
H -1.167 3.253 2.596
C 2.856 0.938 1.471
C 0.587 3.327 1.391
H -1.385 -6.439 -0.879
H 1.954 2.155 -0.755
C 1.396 -1.583 -0.536
H 1.715 -2.430 -1.137
H -0.611 -4.537 0.772
H -2.431 -7.295 -4.363
C -1.508 -4.913 -2.416
S -0.788 3.310 -0.977
O 1.349 2.653 2.383
H 0.894 0.119 1.224
H -2.621 4.726 -0.586
H 3.313 2.517 2.856
C -0.551 4.020 2.119
C -2.114 -6.936 -3.391
H 1.220 4.079 0.902
S -1.235 -3.214 -2.526
H -2.694 3.313 0.467
H -2.203 5.355 1.795
C -2.034 4.088 0.074
H 3.784 0.885 0.898
H 2.958 0.246 2.308
H -0.803 5.690 0.782
C -1.269 -5.405 -1.160
O -1.911 -5.537 -3.535
H -0.119 4.624 2.917
H 2.990 3.078 1.219
C 0.076 2.371 0.314
C 2.680 2.359 1.983
H -2.888 -7.136 -2.649
C -1.410 4.888 1.206
S -0.337 -1.634 -0.109
H -0.653 1.694 0.772
N 2.212 -0.675 -0.213

**NCc1cccc(C(=O)NCCl)c1, C9H11ClN2O**

Rotational constants (GHz): 1.084, 0.366, 0.288

24
NCc1cccc(C(=O)NCCl)c1
C 3.286 -2.018 0.781
C 0.435 0.735 -2.054
C 0.681 0.168 -0.803
H -2.220 1.805 1.748
H -0.978 1.787 -3.272
H 3.147 -3.030 1.141
N 2.055 -1.443 0.392
Cl 4.075 -1.123 2.142
H -0.114 -0.148 1.188
C -1.740 1.436 -1.296
C -0.282 0.254 0.198
H 1.257 -1.568 0.988
O 2.965 -0.257 -1.307
H -3.001 -0.964 1.281
H 3.976 -1.976 -0.052
H -3.194 -0.101 2.645
C -2.521 1.009 1.064
H 1.201 0.669 -2.813
C -1.499 0.893 -0.038
C 2.003 -0.500 -0.605
N -2.594 -0.227 1.841
C -0.777 1.362 -2.299
H -2.687 1.922 -1.493
H -3.475 1.314 0.623

**C=C[C@H](O/C=C/CN)C(C)=O, C8H13NO2**

Rotational constants (GHz): 1.767, 0.634, 0.536

24
C=C[C@H](O/C=C/CN)C(C)=O
H 1.487 2.665 0.777
O -1.238 0.100 -0.362
C 0.462 -2.667 1.568
H 1.089 -1.348 -0.100
H -0.249 2.685 0.340
O 2.020 1.127 -1.166
C -2.118 1.845 -2.272
H -0.194 1.694 -3.113
H -0.476 -2.856 2.091
H -1.727 -1.145 1.138
C 0.923 1.209 -0.663
C 0.255 -1.582 0.551
N 1.494 -2.391 2.568
H 0.734 -3.599 1.071
H -2.792 1.545 -1.483
H 1.311 -1.498 3.008
C -0.868 1.393 -2.320
H 0.146 -0.413 -1.810
H -2.489 2.515 -3.034
C -0.900 -0.915 0.479
C -0.258 0.471 -1.308
C 0.620 2.058 0.537
H 2.398 -2.307 2.121
H 0.371 1.414 1.381

**C=C[C@H](O/C=C\CN)C(C)=O, C8H13NO2**

Rotational constants (GHz): 1.575, 0.643, 0.556

24
C=C[C@H](O/C=C\CN)C(C)=O
C 0.512 1.692 0.066
C -1.678 0.786 -0.975
H -0.369 -1.632 2.781
C 2.221 1.337 -1.725
H -1.860 -2.779 0.485
C -0.947 1.936 -0.344
H 0.380 -2.057 -0.177
H 2.817 1.718 -2.541
H 0.975 -3.115 1.097
C 1.386 2.136 -1.067
C 0.138 -2.480 0.802
H -2.620 1.138 -1.381
C 0.253 -0.091 1.551
H -1.062 0.337 -1.754
H -1.858 0.016 -0.223
N -1.066 -3.315 0.813
H 1.274 3.179 -1.338
O 0.762 0.332 0.354
H -0.958 -4.093 0.176
H 0.702 2.314 0.947
C -0.015 -1.372 1.793
H 0.116 0.684 2.298
H 2.330 0.298 -1.453
O -1.432 3.032 -0.184